## Computed tautomeric equilibria (isolated molecules, 298.15 K, from a machine-learned potential, ±0.018 eV)

tautomer A: tautomer B | ΔH (A to B) (eV) | ΔG (A to B) (eV)
[SiH3]C1=NNCC1: [SiH3]C1=CCNN1 | 0.561 | 0.562
CC(=O)NCC(O)C#N: CC(O)=NCC(O)C#N | 0.626 | 0.604
CC(=O)NCC(O)C#N: C=C(O)NCC(O)C#N | 1.171 | 1.179
O=C(CCCCO)OO: OCCCC=C(O)OO | 1.019 | 0.998
C#CCNC(=O)CCN: C#CCN=C(O)CCN | 0.510 | 0.546
C#CCNC(=O)CCN: C#CCNC(O)=CCN | 0.902 | 0.934